# Calculated proton affinities (gas phase, 298.15 K, ±0.5 kcal/mol)

## N#CCCNC(=O)C(N)Cl

| ion formed | atom | proton affinity (kcal/mol) |
| --- | --- | --- |
| N#CCCNC(=O)C([NH3+])Cl | N | 214.8 |
| N#CCCNC(=[OH+])C(N)Cl | O | 209.6 |
| [NH+]#CCCNC(=O)C(N)Cl | N | 193.5 |

## N#CCCNC(=O)CN

| ion formed | atom | proton affinity (kcal/mol) |
| --- | --- | --- |
| N#CCCNC(=O)C[NH3+] | N | 221.7 |
| N#CCCNC(=[OH+])CN | O | 215.8 |
| [NH+]#CCCNC(=O)CN | N | 193.4 |

## N#CCNC(=O)C(N)Br

| ion formed | atom | proton affinity (kcal/mol) |
| --- | --- | --- |
| N#CCNC(=O)C([NH3+])Br | N | 205.8 |
| N#CCNC(=[OH+])C(N)Br | O | 203.8 |

## N#CCNC(=O)C(N)C#N

| ion formed | atom | proton affinity (kcal/mol) |
| --- | --- | --- |
| N#CCNC(=O)C([NH3+])C#N | N | 200.4 |
| N#CCNC(=[OH+])C(N)C#N | O | 198.6 |
| N#CCNC(=O)C(N)C#[NH+] | N | 187.4 |

## N#CCNC(=O)C(N)C(=O)O

| ion formed | atom | proton affinity (kcal/mol) |
| --- | --- | --- |
| N#CCNC(=O)C([NH3+])C(=O)O | N | 210.6 |
| N#CCNC(=[OH+])C(N)C(=O)O | O | 205.9 |

## N#CCNC(=O)C(N)C(F)(F)F

| ion formed | atom | proton affinity (kcal/mol) |
| --- | --- | --- |
| N#CCNC(=O)C([NH3+])C(F)(F)F | N | 204.6 |
| N#CCNC(=[OH+])C(N)C(F)(F)F | O | 203.1 |

## N#CCNC(=O)C(N)C1CC1

| ion formed | atom | proton affinity (kcal/mol) |
| --- | --- | --- |
| N#CCNC(=O)C([NH3+])C1CC1 | N | 218.6 |
| N#CCNC(=[OH+])C(N)C1CC1 | O | 213.9 |

## N#CCNC(=O)C(N)C=O

| ion formed | atom | proton affinity (kcal/mol) |
| --- | --- | --- |
| N#CCNC(=O)C([NH3+])C=O | N | 208.5 |
| N#CCNC(=[OH+])C(N)C=O | O | 204.1 |

## N#CCNC(=O)C(N)CN

| ion formed | atom | proton affinity (kcal/mol) |
| --- | --- | --- |
| N#CCNC(=O)C(N)C[NH3+] | N | 223.7 |
| N#CCNC(=O)C([NH3+])CN | N | 220.6 |

## N#CCNC(=O)C(N)Cc1ccccc1

| ion formed | atom | proton affinity (kcal/mol) |
| --- | --- | --- |
| N#CCNC(=O)C([NH3+])Cc1ccccc1 | N | 218.6 |
| N#CCNC(=[OH+])C(N)Cc1ccccc1 | O | 216.0 |

## N#CCNC(=O)C(N)N

| ion formed | atom | proton affinity (kcal/mol) |
| --- | --- | --- |
| N#CCNC(=O)C(N)[NH3+] | N | 214.6 |
| N#CCNC(=[OH+])C(N)N | O | 211.2 |

## N#CCNC(=O)C(N)S

| ion formed | atom | proton affinity (kcal/mol) |
| --- | --- | --- |
| N#CCNC(=O)C([NH3+])S | N | 210.6 |
| N#CCNC(=[OH+])C(N)S | O | 207.3 |